**Geometry, computed (gas phase, Å, at the energy minimum)**

26
C9H16O
H 1.0197 1.5337 -1.0926
C 0.5476 1.7247 1.0105
C 0.9367 -1.0157 -2.7946
H 1.9433 -0.8029 -2.4642
H 0.7402 -0.7853 -3.8302
C 0.2520 1.2021 -0.3917
C -0.5779 -0.2679 2.0063
H 1.5230 1.3650 1.3489
H -1.8666 -0.4603 0.2910
C 0.1540 -0.3220 -0.4142
O -0.2068 1.6586 3.3291
H -0.6979 1.6186 -0.7441
H 1.1324 -0.7284 -0.1262
H -0.1213 2.6139 3.3322
C -0.8749 -0.8001 0.6085
H 0.3816 -0.6539 2.3608
H -0.4117 -2.7886 -2.8251
H 0.7997 -2.7924 -1.4667
H -1.1146 -0.4833 -2.1918
C -0.1668 -0.8283 -1.7950
H 0.5864 2.8174 1.0106
C -0.5013 1.2449 2.0004
H -0.9061 -1.8907 0.6161
H -1.4796 1.6426 1.6983
H -1.3394 -0.5880 2.7178
C 0.2482 -2.2137 -2.1940
SMILES: O[C@@H]1CC[C@@H](C2CC2)CC1

59
C19H35NO4
H -1.2482 4.4005 -4.4450
O 0.3981 0.9928 -1.5281
C -2.7876 2.4957 -0.5113
H 2.6055 -3.8113 0.0290
H -2.1539 -2.6433 -0.0586
C -0.6980 4.4327 -3.5088
H 1.8252 -2.5275 -0.8736
H -1.1292 3.7032 1.2580
H 3.8443 -2.1222 3.1366
H -1.2214 2.0053 1.6418
H 0.4213 3.3275 -1.5193
O -0.1214 -0.9805 0.0196
C 1.3664 -0.9997 2.9687
C 1.0841 -2.7390 1.1452
C -1.2483 2.4411 -0.4563
H 3.4991 -0.2355 1.5730
H 2.6079 -3.3628 3.3565
H 0.7775 -1.6346 3.6338
H -3.9439 0.7519 -1.0878
C 0.7640 2.6875 1.1673
H 3.6325 -3.3734 1.9172
H 0.7019 -0.2563 2.5277
H -3.1181 3.5028 -0.7625
H 2.0980 -0.4672 3.5776
H -0.7433 5.4474 -3.1002
O -1.2964 3.5064 -2.6346
H -0.7805 4.4803 -0.8986
C 1.6458 -3.3299 -0.1554
H -0.7560 -1.7903 1.7997
H -1.6354 1.1829 -2.9758
H 0.6648 -5.1102 -0.2055
H -3.7764 1.9316 -2.3834
C -1.0940 -0.0516 0.0765
H 2.1901 -0.2545 0.3927
C -1.2104 -3.1337 0.1858
C -0.5533 -3.7246 -1.0571
C -0.6483 3.5003 -1.3791
H 0.3493 4.1774 -3.6955
C 2.0874 -1.8290 1.9051
H 1.2685 3.4607 0.5891
H 0.6760 0.0738 -1.5684
H -1.4357 -3.9333 0.8967
C -3.2582 1.4575 -1.5528
H 0.8748 -3.5850 1.8138
H 1.1858 1.7302 0.8660
C -1.9971 0.7422 -2.0512
H 3.4987 -1.4361 0.2886
H -1.1897 -4.4931 -1.4941
H 1.0073 2.8489 2.2173
C -0.9096 1.0194 -0.9918
O -2.0395 -0.1182 0.8211
H -0.4306 -2.9443 -1.8125
C -0.2928 -2.1378 0.8802
C 2.8569 -0.8852 0.9762
N 0.7635 -4.2961 -0.8008
C 3.1011 -2.7291 2.6177
H -3.1867 2.2441 0.4695
C -0.7480 2.7201 0.9689
H -2.1440 -0.3284 -2.2089
SMILES: CC[C@]1(COC)CCC[C@]1(O)C(=O)O[C@H]1CCNC[C@H]1C(C)(C)C

59
C19H35NO4
C -0.4376 0.1083 -4.0207
H 3.1282 -0.4479 3.7240
H -0.6971 -2.2877 -0.1625
H 1.0420 -1.2242 -3.1599
H -0.4959 3.7474 4.0427
H -1.4695 1.1372 3.1900
H 2.0209 1.5251 0.5159
H -1.1074 -0.0303 -4.8690
H -2.2184 0.9541 -3.0667
H 0.8423 -2.0183 -0.9532
H 1.9854 -1.3384 1.5234
H -0.1685 -2.0770 -4.1089
H -0.1316 4.2740 1.6700
C -0.1350 -3.8256 -1.5574
O -2.0101 0.2526 -0.6901
C 2.4907 -0.4896 1.0540
C 0.3034 3.0114 3.9506
C 0.5146 3.4095 1.5114
H -4.8325 -1.8480 -2.2738
O 0.3342 0.3519 0.3731
H -1.9093 2.7026 2.5092
C -4.3039 -2.6129 -1.6989
C 3.7635 -0.1529 1.8210
H 1.5484 3.7561 1.5639
H -4.2687 -3.5350 -2.2850
H -0.7605 1.8834 -2.7629
H 0.3274 3.0401 0.5032
H 1.2487 3.5300 4.1074
H -4.8317 -2.7972 -0.7682
H 0.4471 -4.4140 -0.8497
C -0.8367 -1.4250 -2.1321
C -0.9633 0.0437 -1.6089
H 2.3778 1.6820 4.2314
N 3.5028 0.3156 3.1733
H 2.7235 -0.7573 0.0222
O -2.9985 -2.1857 -1.3682
H 4.4247 -1.0173 1.8679
C -1.2249 1.8580 2.4066
C -2.2191 -1.9385 -2.5290
C 1.5532 0.7048 1.0628
C -0.0160 -1.2471 -3.4180
H -2.5413 -0.5535 -0.6492
C 0.2179 2.3474 2.5717
H -2.7343 -1.2138 -3.1698
H 0.3292 -3.9351 -2.5381
H -1.4004 1.3867 1.4444
C -1.1468 0.8750 -2.8911
O 1.3269 0.7978 -1.5947
H 0.4341 0.6496 -4.3787
H -2.1129 -2.8680 -3.0986
H 4.3057 0.6376 1.2948
H -1.1330 -4.2601 -1.6007
C -0.1792 -2.3667 -1.1194
C 0.3611 0.4464 -0.9558
H 0.7439 0.3006 2.9939
C 1.2120 1.1510 2.4815
H 3.0449 2.2841 2.7259
H 0.1746 2.2802 4.7512
C 2.5550 1.4229 3.1915
SMILES: CC[C@]1(COC)CCC[C@]1(O)C(=O)O[C@@H]1CCNC[C@H]1C(C)(C)C